Conformers, calculated (isolated molecules, atoms numbered as in the SMILES, hydrogens last, ±0.004 eV):

COC(=O)CCON=O

conformer	shape	energy above the lowest (eV)
1	C1-O2-C3-O4 1°; O2-C3-C5-C6 -157°; C3-C5-C6-O7 69°; C5-C6-O7-N8 -126°; C6-O7-N8-O9 179°	0.000
2	C1-O2-C3-O4 0°; O2-C3-C5-C6 -177°; C3-C5-C6-O7 -176°; C5-C6-O7-N8 -93°; C6-O7-N8-O9 178°	0.013
3	C1-O2-C3-O4 0°; O2-C3-C5-C6 149°; C3-C5-C6-O7 -67°; C5-C6-O7-N8 -97°; C6-O7-N8-O9 178°	0.017
4	C1-O2-C3-O4 0°; O2-C3-C5-C6 -179°; C3-C5-C6-O7 180°; C5-C6-O7-N8 179°; C6-O7-N8-O9 180°	0.038

COC(=O)CC[SiH3]

conformer	shape	energy above the lowest (eV)
1	C1-O2-C3-O4 0°; O2-C3-C5-C6 180°; C3-C5-C6-Si7 -180°	0.000
2	C1-O2-C3-O4 1°; O2-C3-C5-C6 -162°; C3-C5-C6-Si7 72°	0.019
3	C1-O2-C3-O4 -1°; O2-C3-C5-C6 -84°; C3-C5-C6-Si7 -179°	0.034
4	C1-O2-C3-O4 1°; O2-C3-C5-C6 52°; C3-C5-C6-Si7 61°	0.048
5	C1-O2-C3-O4 -1°; O2-C3-C5-C6 -62°; C3-C5-C6-Si7 -59°	0.048

COC(=O)CC[Si](C)(C)C

conformer	shape	energy above the lowest (eV)
1	C1-O2-C3-O4 0°; O2-C3-C5-C6 148°; C3-C5-C6-Si7 -75°; C5-C6-Si7-C8 50°	0.000
2	C1-O2-C3-O4 0°; O2-C3-C5-C6 180°; C3-C5-C6-Si7 180°; C5-C6-Si7-C8 60°	0.005
3	C1-O2-C3-O4 1°; O2-C3-C5-C6 60°; C3-C5-C6-Si7 62°; C5-C6-Si7-C8 52°	0.010
4	C1-O2-C3-O4 -1°; O2-C3-C5-C6 -81°; C3-C5-C6-Si7 -179°; C5-C6-Si7-C8 -180°	0.025

COC(=O)CCc1ccc(C#N)cc1

conformer	shape	energy above the lowest (eV)
1	C1-O2-C3-O4 -1°; O2-C3-C5-C6 156°; C3-C5-C6-C7 -70°; C5-C6-C7-C8 -82°	0.000
2	C1-O2-C3-O4 1°; O2-C3-C5-C6 -154°; C3-C5-C6-C7 69°; C5-C6-C7-C8 82°	0.000
3	C1-O2-C3-O4 -1°; O2-C3-C5-C6 152°; C3-C5-C6-C7 -69°; C5-C6-C7-C8 -83°	0.001
4	C1-O2-C3-O4 0°; O2-C3-C5-C6 180°; C3-C5-C6-C7 -180°; C5-C6-C7-C8 89°	0.036

COC(=O)CCc1ccc(C(F)(F)F)cc1

conformer	shape	energy above the lowest (eV)
1	C1-O2-C3-O4 -1°; O2-C3-C5-C6 150°; C3-C5-C6-C7 -69°; C5-C6-C7-C8 -83°; C9-C10-C11-F12 -87°	0.000
2	C1-O2-C3-O4 1°; O2-C3-C5-C6 -154°; C3-C5-C6-C7 70°; C5-C6-C7-C8 -94°; C9-C10-C11-F12 -50°	0.000
3	C1-O2-C3-O4 0°; O2-C3-C5-C6 -179°; C3-C5-C6-C7 -180°; C5-C6-C7-C8 -90°; C9-C10-C11-F12 -31°	0.032
4	C1-O2-C3-O4 -1°; O2-C3-C5-C6 -51°; C3-C5-C6-C7 -59°; C5-C6-C7-C8 -79°; C9-C10-C11-F12 152°	0.048
5	C1-O2-C3-O4 -1°; O2-C3-C5-C6 -54°; C3-C5-C6-C7 -58°; C5-C6-C7-C8 -80°; C9-C10-C11-F12 -133°	0.051

COC(=O)CCc1ccc(Cl)cc1

conformer	shape	energy above the lowest (eV)
1	C1-O2-C3-O4 1°; O2-C3-C5-C6 -150°; C3-C5-C6-C7 69°; C5-C6-C7-C8 -95°	0.000
2	C1-O2-C3-O4 0°; O2-C3-C5-C6 -144°; C3-C5-C6-C7 67°; C5-C6-C7-C8 -95°	0.001
3	C1-O2-C3-O4 1°; O2-C3-C5-C6 -159°; C3-C5-C6-C7 73°; C5-C6-C7-C8 -93°	0.001
4	C1-O2-C3-O4 0°; O2-C3-C5-C6 -179°; C3-C5-C6-C7 180°; C5-C6-C7-C8 89°	0.030
5	C1-O2-C3-O4 -2°; O2-C3-C5-C6 -51°; C3-C5-C6-C7 -58°; C5-C6-C7-C8 -78°	0.045